## Computed bond lengths and angles (gas phase, atoms numbered as in the SMILES, hydrogens last)

### CC(C)C/N=C\CCl

| bond | length (Å) |
| --- | --- |
| C1-C2 | 1.523 |
| C2-C3 | 1.523 |
| C2-C4 | 1.528 |
| C4-N5 | 1.451 |
| N5=C6 | 1.268 |
| C6-C7 | 1.504 |
| C7-Cl8 | 1.788 |
| C1-H9 | 1.089 |
| C1-H10 | 1.092 |
| C1-H11 | 1.090 |
| C2-H12 | 1.093 |
| C3-H13 | 1.093 |
| C3-H14 | 1.089 |
| C3-H15 | 1.090 |
| C4-H16 | 1.091 |
| C4-H17 | 1.096 |
| C6-H18 | 1.088 |
| C7-H19 | 1.082 |
| C7-H20 | 1.087 |

| angle | value (degrees) |
| --- | --- |
| C1-C2-C3 | 110.8 |
| C1-C2-C4 | 109.7 |
| C3-C2-C4 | 111.2 |
| C2-C4-N5 | 110.4 |
| C4-N5-C6 | 121.9 |
| N5-C6-C7 | 129.1 |
| C6-C7-Cl8 | 108.7 |

### OC/C=C(/CF)C1CC1

| bond | length (Å) |
| --- | --- |
| O1-C2 | 1.423 |
| C2-C3 | 1.497 |
| C3=C4 | 1.338 |
| C4-C5 | 1.496 |
| C5-F6 | 1.395 |
| C4-C7 | 1.490 |
| C7-C8 | 1.502 |
| C8-C9 | 1.501 |
| C9-C7 | 1.508 |
| O1-H10 | 0.959 |
| C2-H11 | 1.090 |
| C2-H12 | 1.089 |
| C3-H13 | 1.086 |
| C5-H14 | 1.088 |
| C5-H15 | 1.090 |
| C7-H16 | 1.082 |
| C8-H17 | 1.079 |
| C8-H18 | 1.079 |
| C9-H19 | 1.080 |
| C9-H20 | 1.079 |

| angle | value (degrees) |
| --- | --- |
| O1-C2-C3 | 110.8 |
| C2-C3-C4 | 127.2 |
| C3-C4-C5 | 119.4 |
| C3-C4-C7 | 125.6 |
| C5-C4-C7 | 115.0 |
| C4-C5-F6 | 109.4 |
| C4-C7-C8 | 122.3 |
| C4-C7-C9 | 118.7 |
| C8-C7-C9 | 59.8 |
| C7-C8-C9 | 60.3 |
| C8-C9-C7 | 59.9 |

### OC/C=C(\CF)C1CC1

| bond | length (Å) |
| --- | --- |
| O1-C2 | 1.423 |
| C2-C3 | 1.495 |
| C3=C4 | 1.339 |
| C4-C5 | 1.497 |
| C5-F6 | 1.395 |
| C4-C7 | 1.488 |
| C7-C8 | 1.497 |
| C8-C9 | 1.504 |
| C9-C7 | 1.510 |
| O1-H10 | 0.959 |
| C2-H11 | 1.091 |
| C2-H12 | 1.089 |
| C3-H13 | 1.084 |
| C5-H14 | 1.091 |
| C5-H15 | 1.086 |
| C7-H16 | 1.081 |
| C8-H17 | 1.079 |
| C8-H18 | 1.079 |
| C9-H19 | 1.079 |
| C9-H20 | 1.080 |

| angle | value (degrees) |
| --- | --- |
| O1-C2-C3 | 111.0 |
| C2-C3-C4 | 127.9 |
| C3-C4-C5 | 123.8 |
| C3-C4-C7 | 122.8 |
| C5-C4-C7 | 113.4 |
| C4-C5-F6 | 109.2 |
| C4-C7-C8 | 122.3 |
| C4-C7-C9 | 118.9 |
| C8-C7-C9 | 60.0 |
| C7-C8-C9 | 60.4 |
| C8-C9-C7 | 59.5 |

### C[S@@](=O)[C@@H]1CC[C@@H](CCO)C1

| bond | length (Å) |
| --- | --- |
| C1-S2 | 1.795 |
| S2=O3 | 1.487 |
| S2-C4 | 1.816 |
| C4-C5 | 1.542 |
| C5-C6 | 1.530 |
| C6-C7 | 1.526 |
| C7-C8 | 1.519 |
| C8-C9 | 1.520 |
| C9-O10 | 1.419 |
| C7-C11 | 1.531 |
| C11-C4 | 1.542 |
| C1-H12 | 1.089 |
| C1-H13 | 1.087 |
| C1-H14 | 1.088 |
| C4-H15 | 1.091 |
| C5-H16 | 1.088 |
| C5-H17 | 1.092 |
| C6-H18 | 1.094 |
| C6-H19 | 1.089 |
| C7-H20 | 1.095 |
| C8-H21 | 1.095 |
| C8-H22 | 1.092 |
| C9-H23 | 1.088 |
| C9-H24 | 1.095 |
| O10-H25 | 0.959 |
| C11-H26 | 1.091 |
| C11-H27 | 1.093 |

| angle | value (degrees) |
| --- | --- |
| C1-S2-O3 | 106.7 |
| C1-S2-C4 | 97.8 |
| O3-S2-C4 | 106.7 |
| S2-C4-C5 | 112.6 |
| S2-C4-C11 | 107.7 |
| C5-C4-C11 | 106.1 |
| C4-C5-C6 | 104.8 |
| C5-C6-C7 | 103.4 |
| C6-C7-C8 | 114.7 |
| C6-C7-C11 | 101.9 |
| C8-C7-C11 | 114.4 |
| C7-C8-C9 | 113.4 |
| C8-C9-O10 | 112.9 |
| C7-C11-C4 | 104.7 |